Interaction energies (calculated, gas phase, molecules kept rigid in the shapes that they have in contact, zero with the same shapes far apart, ±0.1 kcal/mol):

dimethyl sulfone (CS(C)(=O)=O) and OC=O, O···H

| distance (Å) | energy (kcal/mol) |
| --- | --- |
| 1.34 | -4.5 |
| 1.54 | -12.1 |
| 1.74 | -13.7 |
| 1.94 | -12.9 |
| 2.14 | -11.2 |
| 2.44 | -8.5 |
| 2.74 | -6.4 |
| 3.24 | -3.9 |
| 3.74 | -2.5 |
| 4.74 | -1.2 |
| 5.74 | -0.6 |
| 7.74 | -0.3 |

O=C(F)CS and OC=O, O···H

| distance (Å) | energy (kcal/mol) |
| --- | --- |
| 1.45 | -2.4 |
| 1.65 | -8.2 |
| 1.85 | -9.3 |
| 2.05 | -8.7 |
| 2.25 | -7.5 |
| 2.55 | -5.6 |
| 2.85 | -4.1 |
| 3.35 | -2.5 |
| 3.85 | -1.6 |
| 4.85 | -0.7 |
| 5.85 | -0.4 |
| 7.85 | -0.1 |

C#CC[C@@H](F)Cl and hydrogen sulfide (S), Cl···S

| distance (Å) | energy (kcal/mol) |
| --- | --- |
| 3.32 | -1.8 |
| 3.52 | -2.8 |
| 3.72 | -3.1 |
| 3.92 | -2.9 |
| 4.12 | -2.6 |
| 4.42 | -2.0 |
| 4.72 | -1.5 |
| 5.22 | -0.9 |
| 5.72 | -0.5 |
| 6.72 | -0.1 |
| 7.72 | 0.0 |
| 9.72 | 0.0 |